**Reaction thermochemistry (calculated, gas phase, 298.15 K, from a machine-learned potential, ±3 kJ/mol)**

reaction: type; heat of reaction (kJ/mol)
- C#CCC(=C)C=CC=C + hydrogen chloride (Cl) ⇌ C#CCC(=C)C(Cl)CC=C: addition of hydrogen chloride to the C=C bond; -22.7
- C#CCC(=C)C=CC=C + hydrogen ([H][H]) ⇌ C#CCC(C)C=CC=C: hydrogenation of the C=C bond; -106.4
- C#CCC(=C)C=CC=C + ethylene (C=C) ⇌ C#CCC(=C)C1C=CCCC1: Diels-Alder reaction with ethylene; -145.3
- C#CCC(=C)C=CC=C + methane (C) ⇌ C#CCC(=C)C=C + propene (C=CC): exchange of groups with methane; 38.3
- C#CCC(=C)C=CC=C + hydrogen ([H][H]) ⇌ C=CC=CC(=C)CC=C: hydrogenation of the C#C bond to C=C; -167.7
- C#CCC(=C)C=CC=C + hydrogen chloride (Cl) ⇌ C#CCC(C)(Cl)C=CC=C: addition of hydrogen chloride to the C=C bond; -51.8
- C#CCC(=C)C=CC=C + hydrogen bromide (Br) ⇌ C#CCC(=C)CC(Br)C=C: addition of hydrogen bromide to the C=C bond; -38.8
- C#CCC(=C)C=CC=C + water (O) ⇌ C#CCC(=C)C(O)CC=C: addition of water to the C=C bond; -7.3
- CC(C)c1cc(CN)nc(N(C)C)c1 + chlorine (ClCl) ⇌ CN(C)c1cc(C(C)(C)Cl)cc(CN)n1 + hydrogen chloride (Cl): chlorination of a saturated carbon; -128.5
- CC(C)c1cc(CN)nc(N(C)C)c1 + chlorine (ClCl) ⇌ CC(C)c1cc(CN)nc(N(C)CCl)c1 + hydrogen chloride (Cl): chlorination of a saturated carbon; -139.8
- CC(C)c1cc(CN)nc(N(C)C)c1 + chlorine (ClCl) ⇌ CC(C)c1cc(N(C)C)nc(CN)c1Cl + hydrogen chloride (Cl): chlorination of the aromatic ring; -119.0
- CC(C)c1cc(CN)nc(N(C)C)c1 + chlorine (ClCl) ⇌ CC(C)c1cc(CN)nc(N(C)C)c1Cl + hydrogen chloride (Cl): chlorination of the aromatic ring; -104.5
- CC(C)c1cc(CN)nc(N(C)C)c1 + methane (C) ⇌ methylamine (CN) + Cc1cc(C(C)C)cc(N(C)C)n1: exchange of groups with methane; 19.5
- CC(C)c1cc(CN)nc(N(C)C)c1 + nitric acid (O[N+](=O)[O-]) ⇌ CC(C)c1cc(CN)nc(N(C)C)c1[N+](=O)[O-] + water (O): nitration of the aromatic ring with nitric acid; -97.5
- CC(C)c1cc(CN)nc(N(C)C)c1 + methane (C) ⇌ ethane (CC) + CCc1cc(CN)nc(N(C)C)c1: exchange of groups with methane; 16.6
- CC(C)c1cc(CN)nc(N(C)C)c1 + nitric acid (O[N+](=O)[O-]) ⇌ CC(C)c1cc(N(C)C)nc(CN)c1[N+](=O)[O-] + water (O): nitration of the aromatic ring with nitric acid; -115.2
- [N-]=[N+]=NC1CCCC1C(N)=O + water (O) ⇌ ammonia (N) + [N-]=[N+]=NC1CCCC1C(=O)O: hydrolysis of the C(=O)-N bond; 7.1
- [N-]=[N+]=NC1CCCC1C(N)=O + chlorine (ClCl) ⇌ [N-]=[N+]=NC1C(Cl)CCC1C(N)=O + hydrogen chloride (Cl): chlorination of a saturated carbon; -130.3
- [N-]=[N+]=NC1CCCC1C(N)=O + acetylene (C#C) ⇌ NC(=O)C1CCCC1n1ccnn1: addition of acetylene to the azide; -284.8
- [N-]=[N+]=NC1CCCC1C(N)=O + methane (C) ⇌ CC1CCCC1N=[N+]=[N-] + formamide (NC=O): exchange of groups with methane; 36.5
- [N-]=[N+]=NC1CCCC1C(N)=O + hydrogen ([H][H]) ⇌ NC(=O)C1CCCC1N + nitrogen (N#N): reduction of the azide with hydrogen; -327.6
- [N-]=[N+]=NC1CCCC1C(N)=O + chlorine (ClCl) ⇌ [N-]=[N+]=NC1CCC(Cl)C1C(N)=O + hydrogen chloride (Cl): chlorination of a saturated carbon; -128.4
- N#CCC1C=CCCC1C(=O)O + methanol (CO) ⇌ COC(=O)C1CCC=CC1CC#N + water (O): esterification with methanol; -21.6
- N#CCC1C=CCCC1C(=O)O + methylamine (CN) ⇌ CNC(=O)C1CCC=CC1CC#N + water (O): condensation of the acid with methylamine; -32.0
- N#CCC1C=CCCC1C(=O)O ⇌ N#CCC1C=CCCC1 + carbon dioxide (O=C=O): loss of carbon dioxide; -22.0
- N#CCC1C=CCCC1C(=O)O + water (O) ⇌ N#CCC1CC(O)CCC1C(=O)O: addition of water to the C=C bond; -46.4
- N#CCC1C=CCCC1C(=O)O + bromine (BrBr) ⇌ N#CCC1C(C(=O)O)CCC(Br)C1Br: addition of bromine to the C=C bond; -118.9
- N#CCC1C=CCCC1C(=O)O + hydrogen bromide (Br) ⇌ N#CCC1C(Br)CCCC1C(=O)O: addition of hydrogen bromide to the C=C bond; -64.8
- N#CCC1C=CCCC1C(=O)O + hydrogen chloride (Cl) ⇌ N#CCC1C(Cl)CCCC1C(=O)O: addition of hydrogen chloride to the C=C bond; -67.0
- N#CCC1C=CCCC1C(=O)O + water (O) ⇌ N#CCC1C(O)CCCC1C(=O)O: addition of water to the C=C bond; -45.6